Computed isomers of C7H10OS (gas phase, 298.15 K, ±0.19 kcal/mol)

isomer: ΔH relative to the lowest isomer listed (kcal/mol)
- C=CCC(=O)/C=C\CS: 0.9
- C=CCC(=O)/C=C/CS: 0.0